Conformers of C=CCCC(=O)OO[N+](=O)[O-], computed (isolated molecules, atoms numbered as in the SMILES, hydrogens last, ±0.4 kJ/mol):

conformer: shape, relative energy (kJ/mol)
1: C1-C2-C3-C4 -109°; C2-C3-C4-C5 68°; C3-C4-C5-O6 42°; C4-C5-O7-O8 -174°; C5-O7-O8-N9 -82°, 0.0
2: C1-C2-C3-C4 116°; C2-C3-C4-C5 67°; C3-C4-C5-O6 21°; C4-C5-O7-O8 -174°; C5-O7-O8-N9 -82°, 0.2
3: C1-C2-C3-C4 0°; C2-C3-C4-C5 -72°; C3-C4-C5-O6 -31°; C4-C5-O7-O8 172°; C5-O7-O8-N9 83°, 0.2
4: C1-C2-C3-C4 116°; C2-C3-C4-C5 66°; C3-C4-C5-O6 23°; C4-C5-O7-O8 -179°; C5-O7-O8-N9 81°, 0.3
5: C1-C2-C3-C4 118°; C2-C3-C4-C5 178°; C3-C4-C5-O6 -7°; C4-C5-O7-O8 -178°; C5-O7-O8-N9 -82°, 1.0